**Heats of reaction (calculated, gas phase, 298.15 K, machine-learned potential, ±0.04 eV)**

reaction: reaction enthalpy (eV), Gibbs energy of reaction (eV)
CCCOC(=O)c1cccc(C(N)=O)c1 + ClCl ⇌ CCC(Cl)OC(=O)c1cccc(C(N)=O)c1 + Cl: -1.329, -1.287